**Calculated conformers (isolated molecules, atoms numbered as in the SMILES, hydrogens last, ±0.4 kJ/mol)**

C=CO[C@H](/C=C/S(C)(=O)=O)C(=O)OC:

{"conformer": "1", "shape": "C1-C2-O3-C4 0°; C2-O3-C4-C5 -171°; O3-C4-C5-C6 0°; C5-C6-S7-C8 113°; O3-C4-C11-O12 -149°", "relative_energy_kj_per_mol": 0.0}
{"conformer": "2", "shape": "C1-C2-O3-C4 1°; C2-O3-C4-C5 -169°; O3-C4-C5-C6 -5°; C5-C6-S7-C8 -113°; O3-C4-C11-O12 21°", "relative_energy_kj_per_mol": 1.1}
{"conformer": "3", "shape": "C1-C2-O3-C4 0°; C2-O3-C4-C5 -173°; O3-C4-C5-C6 142°; C5-C6-S7-C8 113°; O3-C4-C11-O12 -143°", "relative_energy_kj_per_mol": 4.7}
{"conformer": "4", "shape": "C1-C2-O3-C4 167°; C2-O3-C4-C5 -170°; O3-C4-C5-C6 -6°; C5-C6-S7-C8 -115°; O3-C4-C11-O12 4°", "relative_energy_kj_per_mol": 7.7}
{"conformer": "5", "shape": "C1-C2-O3-C4 9°; C2-O3-C4-C5 -84°; O3-C4-C5-C6 -1°; C5-C6-S7-C8 114°; O3-C4-C11-O12 -169°", "relative_energy_kj_per_mol": 8.0}

C=CO[C@H](/C=C\S(C)(=O)=O)C(=O)OC:

{"conformer": "1", "shape": "C1-C2-O3-C4 -1°; C2-O3-C4-C5 70°; O3-C4-C5-C6 164°; C5-C6-S7-C8 106°; O3-C4-C11-O12 133°", "relative_energy_kj_per_mol": 0.0}
{"conformer": "2", "shape": "C1-C2-O3-C4 -166°; C2-O3-C4-C5 -155°; O3-C4-C5-C6 179°; C5-C6-S7-C8 107°; O3-C4-C11-O12 102°", "relative_energy_kj_per_mol": 0.7}
{"conformer": "3", "shape": "C1-C2-O3-C4 -166°; C2-O3-C4-C5 -147°; O3-C4-C5-C6 62°; C5-C6-S7-C8 -91°; O3-C4-C11-O12 143°", "relative_energy_kj_per_mol": 6.2}
{"conformer": "4", "shape": "C1-C2-O3-C4 0°; C2-O3-C4-C5 -170°; O3-C4-C5-C6 66°; C5-C6-S7-C8 -91°; O3-C4-C11-O12 -153°", "relative_energy_kj_per_mol": 9.7}

C=CO[C@H](/C=C\S(C)(=O)=O)[C@H]1CO1:

{"conformer": "1", "shape": "C1-C2-O3-C4 -3°; C2-O3-C4-C5 -79°; O3-C4-C5-C6 144°; C5-C6-S7-C8 -119°; O3-C4-C11-C12 -151°", "relative_energy_kj_per_mol": 0.0}
{"conformer": "2", "shape": "C1-C2-O3-C4 -4°; C2-O3-C4-C5 -163°; O3-C4-C5-C6 172°; C5-C6-S7-C8 97°; O3-C4-C11-C12 14°", "relative_energy_kj_per_mol": 1.4}
{"conformer": "3", "shape": "C1-C2-O3-C4 -3°; C2-O3-C4-C5 -73°; O3-C4-C5-C6 147°; C5-C6-S7-C8 166°; O3-C4-C11-C12 -14°", "relative_energy_kj_per_mol": 2.9}
{"conformer": "4", "shape": "C1-C2-O3-C4 -159°; C2-O3-C4-C5 -155°; O3-C4-C5-C6 157°; C5-C6-S7-C8 107°; O3-C4-C11-C12 89°", "relative_energy_kj_per_mol": 6.6}

C=CO[C@H](/C=C\S(C)(=O)=O)[C@@H]1CO1:

{"conformer": "1", "shape": "C1-C2-O3-C4 -3°; C2-O3-C4-C5 -77°; O3-C4-C5-C6 147°; C5-C6-S7-C8 97°; O3-C4-C11-C12 -104°", "relative_energy_kj_per_mol": 0.0}
{"conformer": "2", "shape": "C1-C2-O3-C4 -1°; C2-O3-C4-C5 -159°; O3-C4-C5-C6 146°; C5-C6-S7-C8 -118°; O3-C4-C11-C12 158°", "relative_energy_kj_per_mol": 8.8}
{"conformer": "3", "shape": "C1-C2-O3-C4 -12°; C2-O3-C4-C5 -147°; O3-C4-C5-C6 147°; C5-C6-S7-C8 -90°; O3-C4-C11-C12 30°", "relative_energy_kj_per_mol": 13.1}
{"conformer": "4", "shape": "C1-C2-O3-C4 0°; C2-O3-C4-C5 -77°; O3-C4-C5-C6 149°; C5-C6-S7-C8 172°; O3-C4-C11-C12 22°", "relative_energy_kj_per_mol": 14.2}
{"conformer": "5", "shape": "C1-C2-O3-C4 -156°; C2-O3-C4-C5 -151°; O3-C4-C5-C6 59°; C5-C6-S7-C8 -91°; O3-C4-C11-C12 -101°", "relative_energy_kj_per_mol": 14.8}

C=CO[C@H](/C=C/S(C)(=O)=O)CCl:

{"conformer": "1", "shape": "C1-C2-O3-C4 7°; C2-O3-C4-C5 -81°; O3-C4-C5-C6 -5°; C5-C6-S7-C8 112°; O3-C4-C11-Cl12 65°", "relative_energy_kj_per_mol": 0.0}
{"conformer": "2", "shape": "C1-C2-O3-C4 1°; C2-O3-C4-C5 -73°; O3-C4-C5-C6 149°; C5-C6-S7-C8 -112°; O3-C4-C11-Cl12 -172°", "relative_energy_kj_per_mol": 0.4}
{"conformer": "3", "shape": "C1-C2-O3-C4 5°; C2-O3-C4-C5 -80°; O3-C4-C5-C6 -9°; C5-C6-S7-C8 -115°; O3-C4-C11-Cl12 64°", "relative_energy_kj_per_mol": 3.2}
{"conformer": "4", "shape": "C1-C2-O3-C4 -158°; C2-O3-C4-C5 -160°; O3-C4-C5-C6 0°; C5-C6-S7-C8 -115°; O3-C4-C11-Cl12 -172°", "relative_energy_kj_per_mol": 3.7}
{"conformer": "5", "shape": "C1-C2-O3-C4 3°; C2-O3-C4-C5 -159°; O3-C4-C5-C6 1°; C5-C6-S7-C8 -114°; O3-C4-C11-Cl12 63°", "relative_energy_kj_per_mol": 4.8}

C=CO[C@H](/C=C\S(C)(=O)=O)CCl:

{"conformer": "1", "shape": "C1-C2-O3-C4 -1°; C2-O3-C4-C5 -74°; O3-C4-C5-C6 156°; C5-C6-S7-C8 -112°; O3-C4-C11-Cl12 66°", "relative_energy_kj_per_mol": 0.0}
{"conformer": "2", "shape": "C1-C2-O3-C4 0°; C2-O3-C4-C5 -74°; O3-C4-C5-C6 164°; C5-C6-S7-C8 113°; O3-C4-C11-Cl12 70°", "relative_energy_kj_per_mol": 0.1}
{"conformer": "3", "shape": "C1-C2-O3-C4 1°; C2-O3-C4-C5 -77°; O3-C4-C5-C6 149°; C5-C6-S7-C8 170°; O3-C4-C11-Cl12 -65°", "relative_energy_kj_per_mol": 4.8}
{"conformer": "4", "shape": "C1-C2-O3-C4 -1°; C2-O3-C4-C5 -79°; O3-C4-C5-C6 148°; C5-C6-S7-C8 102°; O3-C4-C11-Cl12 -66°", "relative_energy_kj_per_mol": 6.7}
{"conformer": "5", "shape": "C1-C2-O3-C4 -150°; C2-O3-C4-C5 -154°; O3-C4-C5-C6 63°; C5-C6-S7-C8 -90°; O3-C4-C11-Cl12 63°", "relative_energy_kj_per_mol": 8.0}